**Conformers, computed (isolated molecules, atoms numbered as in the SMILES, hydrogens last, machine-learned potential, ±0.1 kcal/mol)**

**CC(=O)Oc1cccc(C(=O)CC(=O)O)c1**

conformer,shape,relative energy (kcal/mol)
1,C1-C2-O4-C5 179°; C2-O4-C5-C6 -127°; C8-C9-C10-O11 0°; C9-C10-C12-C13 179°; C10-C12-C13-O14 -179°; hydrogen bond O15-H···O11 1.71 Å,0.00
2,C1-C2-O4-C5 -180°; C2-O4-C5-C6 -58°; C8-C9-C10-O11 -176°; C9-C10-C12-C13 173°; C10-C12-C13-O14 -173°; hydrogen bond O15-H···O11 1.71 Å,0.05
3,C1-C2-O4-C5 -180°; C2-O4-C5-C6 -130°; C8-C9-C10-O11 -15°; C9-C10-C12-C13 -53°; C10-C12-C13-O14 -50°,0.26
4,C1-C2-O4-C5 -179°; C2-O4-C5-C6 132°; C8-C9-C10-O11 4°; C9-C10-C12-C13 179°; C10-C12-C13-O14 98°,0.62
5,C1-C2-O4-C5 -178°; C2-O4-C5-C6 -59°; C8-C9-C10-O11 -178°; C9-C10-C12-C13 180°; C10-C12-C13-O14 -97°,0.73

**CC(=O)Oc1cccc(C(=O)CC(C)(C)C)c1**

conformer,shape,relative energy (kcal/mol)
1,C1-C2-O4-C5 -179°; C2-O4-C5-C6 -128°; C8-C9-C10-O11 -5°; C9-C10-C12-C13 -176°; C10-C12-C13-C14 -63°,0.00
2,C1-C2-O4-C5 -179°; C2-O4-C5-C6 62°; C8-C9-C10-O11 176°; C9-C10-C12-C13 -177°; C10-C12-C13-C14 179°,0.06
3,C1-C2-O4-C5 -180°; C2-O4-C5-C6 -60°; C8-C9-C10-O11 2°; C9-C10-C12-C13 178°; C10-C12-C13-C14 -61°,0.28
4,C1-C2-O4-C5 -179°; C2-O4-C5-C6 -55°; C8-C9-C10-O11 175°; C9-C10-C12-C13 -97°; C10-C12-C13-C14 -62°,0.28

**CC(=O)Oc1cccc(C(=O)CC(N)=O)c1**

conformer,shape,relative energy (kcal/mol)
1,C1-C2-O4-C5 -178°; C2-O4-C5-C6 -60°; C8-C9-C10-O11 14°; C9-C10-C12-C13 -87°; C10-C12-C13-N14 -62°,0.00
2,C1-C2-O4-C5 -179°; C2-O4-C5-C6 61°; C8-C9-C10-O11 -164°; C9-C10-C12-C13 -88°; C10-C12-C13-N14 -61°,0.01
3,C1-C2-O4-C5 -178°; C2-O4-C5-C6 -111°; C8-C9-C10-O11 -163°; C9-C10-C12-C13 -89°; C10-C12-C13-N14 -61°,0.12
4,C1-C2-O4-C5 -177°; C2-O4-C5-C6 -102°; C8-C9-C10-O11 15°; C9-C10-C12-C13 -85°; C10-C12-C13-N14 -59°,0.28
5,C1-C2-O4-C5 179°; C2-O4-C5-C6 -59°; C8-C9-C10-O11 175°; C9-C10-C12-C13 -170°; C10-C12-C13-N14 -20°; hydrogen bond N14-H···O11 1.93 Å,0.39